Computed geometry (gas phase, Å, at the energy minimum)

46
C16H22F2N4O2
H -0.1671 -3.0494 -0.1536
H -0.9811 -0.3001 3.3071
F 3.1055 3.3395 2.2779
C -0.1738 -0.9876 -0.8146
C -0.6913 -2.4380 -0.8902
H -2.8482 -0.3528 -1.2827
H 0.5422 -3.0759 -2.6398
H -3.1692 -3.7789 -3.2218
C -2.1638 0.0214 -2.0295
H 1.5419 1.8061 3.8326
H 0.6329 3.6715 0.3510
H 2.2724 1.0045 2.4562
C -0.5213 0.9359 -3.8967
N -1.3438 -3.4930 -3.0465
H -3.6821 0.9305 -3.2517
C 1.1237 1.6082 0.0641
C -0.4877 -0.3964 0.5621
H -0.5488 -2.0407 2.0030
N 0.0365 0.2678 -2.8848
C -0.7913 -0.1900 -1.9400
C 0.0565 -1.1624 1.7768
H 0.9038 -0.9819 -0.9917
C 1.5078 -1.6253 1.6766
C 1.4646 3.0049 0.5742
H -0.6557 1.7989 2.7500
C -0.4658 -3.0303 -2.2448
N -0.0609 -0.2177 2.8999
H 2.1523 -0.8119 1.3282
F -1.1637 1.8815 0.4807
C 0.1239 1.1422 2.3612
H 2.3398 3.3969 0.0588
H -1.7515 -2.4684 -0.6481
C -2.6264 0.7303 -3.1236
N -1.8124 1.2003 -4.0735
H 0.1558 1.3019 -4.6571
O 1.9424 -2.1080 2.9254
H 1.9736 0.9370 0.1937
H 1.1948 3.8302 2.5606
O -2.6406 -3.4082 -2.5122
H 0.9013 1.6329 -1.0005
C 1.7577 3.0315 2.0760
H 1.6033 -2.4423 0.9625
C -0.0705 1.0611 0.8235
C 1.4872 1.7021 2.7503
H 1.5731 -1.4917 3.5712
H -1.5763 -0.3861 0.6803
SMILES: OC[C@H]1N[C@H]2C[C@@H](F)CC[C@@]2(F)[C@H]1[C@@H](C/C=N\O)c1ccncn1

39
C11H17F2N5O3S
O -3.4461 -0.8018 0.2495
H 1.9478 2.1650 -1.5092
H 3.0476 -0.2670 -2.3345
O -2.3948 -3.1572 1.1888
H 0.3594 -1.6931 -0.5092
O 2.9699 0.6880 -2.4073
C 1.2337 -1.0537 -0.4605
H -2.8837 -2.9960 0.3773
C -2.7109 -2.0965 2.0596
F 1.6698 -1.0333 0.8276
N 2.8367 1.7151 1.1276
S 0.1162 0.2578 -2.5755
F 2.2413 -1.6416 -1.1847
H -4.1210 0.3014 -1.2989
N 0.2193 1.1936 -0.0439
C -2.0465 0.8146 -0.9173
H -1.5604 -1.1758 -1.5897
H -2.0757 1.8220 -1.3372
H -3.7263 -2.1952 2.4537
H 5.7402 0.9737 1.7328
H -3.8491 1.2176 0.1958
H -1.4804 1.6439 0.9696
H -0.6151 -0.5232 1.7464
C 3.2089 1.2207 -0.0871
H 5.1975 0.4089 -0.7237
C -3.4465 0.4310 -0.4543
C -2.6033 -0.7469 1.3803
N -1.2470 -0.4685 0.9561
H -2.9914 0.0360 2.0578
H 0.7861 1.4214 0.7673
H -2.1707 -0.1154 -2.8585
C -1.5386 -0.1568 -1.9709
H -2.0121 -2.1448 2.8942
C 2.2837 1.1569 -1.2686
N 4.8595 1.1087 1.2694
N 3.8416 1.6416 1.9519
C -1.1312 0.8406 0.3042
C 4.5193 0.8310 -0.0078
C 0.9723 0.3774 -0.9713
SMILES: OC[C@H]1N[C@H]2N[C@](C(F)F)([C@H](O)c3c[nH]nn3)SC[C@H]2CO1

39
C11H17F2N5O3S
H -0.3041 -4.6552 2.2912
H 1.5815 1.4772 -2.2130
C 1.5750 3.0583 0.0762
C 0.4987 1.4962 -2.2974
H 0.8772 -3.4263 2.7952
N 0.1879 -1.5897 1.0163
C -1.3691 -1.2003 -0.8556
H -2.9032 -2.0863 0.3665
H 0.7939 0.7802 0.6890
C -0.1824 1.5273 -0.9258
C -2.3430 -0.2147 -1.5060
C -0.5822 -2.7386 1.3960
N 0.3252 0.4183 -0.1346
H 4.2908 3.3303 1.5994
H -1.3242 -2.4303 2.1428
H -1.3402 -0.2049 1.0352
H -3.3544 -0.3654 -1.1238
C 0.3148 -3.8214 1.9532
F 0.0998 0.3925 -2.9866
H -2.6185 -2.9484 -1.1556
H -0.2305 3.6848 -0.8543
S -1.9997 1.5324 -1.1413
O 1.2585 -4.2425 0.9873
H -1.4262 2.6262 0.9242
O -0.5130 2.9084 1.0550
C -2.1293 -2.4179 -0.3403
H -2.3612 -0.3448 -2.5841
N 2.5126 3.2579 -0.8912
C 0.1195 2.8755 -0.2090
H 0.9552 -1.8860 0.4205
N 3.4980 3.2599 0.9872
C -0.6073 -0.5984 0.3136
N 3.6820 3.3779 -0.3332
H 0.7541 -4.5561 0.2316
O -1.2723 -3.3433 0.2978
C 2.1997 3.0593 1.2969
F 0.1350 2.5726 -3.0326
H -0.6297 -1.5220 -1.5902
H 1.8311 2.9575 2.2994
SMILES: OC[C@H]1N[C@H]2N[C@](C(F)F)([C@@H](O)c3c[nH]nn3)SC[C@@H]2CO1